## Conformers (computed, gas phase, atoms numbered as in the SMILES, hydrogens last, from a machine-learned potential, ±0.1 kcal/mol)

### CO[C@@H]1CCCCC[C@@H]1NC(=O)[C@H]1CC[C@@H](P(C)C)N1

conformer: shape | relative energy (kcal/mol)
1: C1-O2-C3-C4 -166°; C8-C9-N10-C11 115°; C9-N10-C11-O12 -7°; N10-C11-C13-C14 -111°; C15-C16-P17-C18 -48°; hydrogen bond N10-H···N20 2.13 Å | 0.00
2: C1-O2-C3-C4 -176°; C8-C9-N10-C11 78°; C9-N10-C11-O12 -8°; N10-C11-C13-C14 -123°; C15-C16-P17-C18 37°; hydrogen bond N10-H···N20 2.11 Å | 0.84
3: C1-O2-C3-C4 -74°; C8-C9-N10-C11 150°; C9-N10-C11-O12 -7°; N10-C11-C13-C14 -154°; C15-C16-P17-C18 -165° | 2.04
4: C1-O2-C3-C4 -70°; C8-C9-N10-C11 156°; C9-N10-C11-O12 -1°; N10-C11-C13-C14 77°; C15-C16-P17-C18 -61°; hydrogen bond N20-H···O12 2.21 Å | 3.49

### CO[C@@H]1CCCCC[C@@H]1NC(=O)[C@H]1CC[C@H](P(C)C)N1

1: C1-O2-C3-C4 -66°; C8-C9-N10-C11 157°; C9-N10-C11-O12 -9°; N10-C11-C13-C14 -142°; C15-C16-P17-C18 168°; hydrogen bond N10-H···N20 2.12 Å | 0.00
2: C1-O2-C3-C4 -68°; C8-C9-N10-C11 154°; C9-N10-C11-O12 -3°; N10-C11-C13-C14 -153°; C15-C16-P17-C18 170° | 4.09
3: C1-O2-C3-C4 -67°; C8-C9-N10-C11 96°; C9-N10-C11-O12 7°; N10-C11-C13-C14 -146°; C15-C16-P17-C18 170° | 4.82
4: C1-O2-C3-C4 -174°; C8-C9-N10-C11 76°; C9-N10-C11-O12 -8°; N10-C11-C13-C14 79°; C15-C16-P17-C18 179°; hydrogen bond N20-H···O12 2.18 Å | 5.00
5: C1-O2-C3-C4 -80°; C8-C9-N10-C11 71°; C9-N10-C11-O12 -9°; N10-C11-C13-C14 86°; C15-C16-P17-C18 173°; hydrogen bond N20-H···O12 2.18 Å | 5.75

### CO[C@@H]1CCCCC[C@@H]1NC(=O)Nc1nnno1

1: C1-O2-C3-C4 -74°; C8-C9-N10-C11 78°; C9-N10-C11-O12 1°; N10-C11-N13-C14 0°; C11-N13-C14-N15 1°; hydrogen bond N10-H···N15 2.03 Å | 0.00
2: C1-O2-C3-C4 -70°; C8-C9-N10-C11 155°; C9-N10-C11-O12 -1°; N10-C11-N13-C14 1°; C11-N13-C14-N15 -2°; hydrogen bond N10-H···N15 2.01 Å | 0.12
3: C1-O2-C3-C4 -80°; C8-C9-N10-C11 131°; C9-N10-C11-O12 -4°; N10-C11-N13-C14 -3°; C11-N13-C14-N15 -1°; hydrogen bond N10-H···N15 2.00 Å | 0.69
4: C1-O2-C3-C4 -78°; C8-C9-N10-C11 73°; C9-N10-C11-O12 -7°; N10-C11-N13-C14 -2°; C11-N13-C14-N15 1°; hydrogen bond N10-H···N15 2.00 Å | 1.65
5: C1-O2-C3-C4 -167°; C8-C9-N10-C11 75°; C9-N10-C11-O12 0°; N10-C11-N13-C14 1°; C11-N13-C14-N15 -1°; hydrogen bond N10-H···N15 1.98 Å | 2.50

### CO[C@@H]1CCCCC[C@H]1NC(=O)Nc1nnno1

1: C1-O2-C3-C4 -149°; C8-C9-N10-C11 -155°; C9-N10-C11-O12 2°; N10-C11-N13-C14 1°; C11-N13-C14-N15 0°; hydrogen bond N10-H···N15 1.99 Å | 0.00
2: C1-O2-C3-C4 -69°; C8-C9-N10-C11 -151°; C9-N10-C11-O12 2°; N10-C11-N13-C14 2°; C11-N13-C14-N15 0°; hydrogen bond N10-H···N15 1.98 Å | 1.90
3: C1-O2-C3-C4 -149°; C8-C9-N10-C11 -154°; C9-N10-C11-O12 2°; N10-C11-N13-C14 3°; C11-N13-C14-N15 178° | 3.23
4: C1-O2-C3-C4 -82°; C8-C9-N10-C11 -137°; C9-N10-C11-O12 159°; N10-C11-N13-C14 -178°; C11-N13-C14-N15 157°; hydrogen bond N13-H···O2 1.83 Å | 3.38
5: C1-O2-C3-C4 -162°; C8-C9-N10-C11 65°; C9-N10-C11-O12 2°; N10-C11-N13-C14 0°; C11-N13-C14-N15 0°; hydrogen bond N10-H···N15 1.98 Å | 4.26

### CO[C@@H]1CCCCC[C@@H]1S(N)(=O)=O

1: C1-O2-C3-C4 -78°; C8-C9-S10-N11 -55°; C9-S10-N11-H29 -50°; hydrogen bond N11-H···O2 2.10 Å | 0.00
2: C1-O2-C3-C4 -78°; C8-C9-S10-N11 -51°; C9-S10-N11-H29 -49°; hydrogen bond N11-H···O2 2.21 Å | 0.50
3: C1-O2-C3-C4 -77°; C8-C9-S10-N11 167°; C9-S10-N11-H29 -75°; hydrogen bond N11-H···O2 2.06 Å | 2.19
4: C1-O2-C3-C4 -81°; C8-C9-S10-N11 73°; C9-S10-N11-H29 -129° | 3.57

### CO[C@@H]1CCCCC[C@H]1S(N)(=O)=O

1: C1-O2-C3-C4 -94°; C8-C9-S10-N11 -165°; C9-S10-N11-H29 -47°; hydrogen bond N11-H···O2 2.05 Å | 0.00
2: C1-O2-C3-C4 -71°; C8-C9-S10-N11 -56°; C9-S10-N11-H29 -120° | 0.96
3: C1-O2-C3-C4 -70°; C8-C9-S10-N11 68°; C9-S10-N11-H29 123° | 1.21
4: C1-O2-C3-C4 -155°; C8-C9-S10-N11 -161°; C9-S10-N11-H29 109° | 2.19
5: C1-O2-C3-C4 -87°; C8-C9-S10-N11 -176°; C9-S10-N11-H29 -142° | 2.20